Electron affinities of radicals (calculated, gas phase, 298.15 K, from a machine-learned potential, ±2 kJ/mol):

radical,anion,electron affinity (kJ/mol)
CCC1CCC[C](C#N)O1,CCC1CCC[C-](C#N)O1,113